Conformers, computed (gas phase, atoms numbered as in the SMILES, hydrogens last, ±0.4 kJ/mol):

CO[C@H]1N[C@@H]1c1ccc(N)cc1

{"conformer": "1", "shape": "C1-O2-C3-N4 -160°; N4-C5-C6-C7 167°; C8-C9-N10-H21 -27°", "delta_e_kj_per_mol": 0.0}
{"conformer": "2", "shape": "C1-O2-C3-N4 85°; N4-C5-C6-C7 170°; C8-C9-N10-H21 157°", "delta_e_kj_per_mol": 0.2}
{"conformer": "3", "shape": "C1-O2-C3-N4 76°; N4-C5-C6-C7 -124°; C8-C9-N10-H21 -156°", "delta_e_kj_per_mol": 3.0}
{"conformer": "4", "shape": "C1-O2-C3-N4 -156°; N4-C5-C6-C7 55°; C8-C9-N10-H21 26°", "delta_e_kj_per_mol": 10.2}

CO[C@H]1N[C@H]1c1ccccc1

{"conformer": "1", "shape": "C1-O2-C3-N4 74°; N4-C5-C6-C7 10°", "delta_e_kj_per_mol": 0.0}
{"conformer": "2", "shape": "C1-O2-C3-N4 -153°; N4-C5-C6-C7 -167°", "delta_e_kj_per_mol": 0.1}
{"conformer": "3", "shape": "C1-O2-C3-N4 -157°; N4-C5-C6-C7 25°", "delta_e_kj_per_mol": 4.5}
{"conformer": "4", "shape": "C1-O2-C3-N4 84°; N4-C5-C6-C7 -44°", "delta_e_kj_per_mol": 11.1}

CO[C@H]1N[C@H]1c1ccco1

{"conformer": "1", "shape": "C1-O2-C3-N4 74°; N4-C5-C6-C7 1°", "delta_e_kj_per_mol": 0.0}
{"conformer": "2", "shape": "C1-O2-C3-N4 -151°; N4-C5-C6-C7 7°", "delta_e_kj_per_mol": 0.3}
{"conformer": "3", "shape": "C1-O2-C3-N4 75°; N4-C5-C6-C7 66°", "delta_e_kj_per_mol": 2.0}
{"conformer": "4", "shape": "C1-O2-C3-N4 -154°; N4-C5-C6-C7 -161°", "delta_e_kj_per_mol": 3.0}
{"conformer": "5", "shape": "C1-O2-C3-N4 84°; N4-C5-C6-C7 65°", "delta_e_kj_per_mol": 4.2}

CO[C@H]1N[C@H]1c1ccncc1

{"conformer": "1", "shape": "C1-O2-C3-N4 75°; N4-C5-C6-C7 11°", "delta_e_kj_per_mol": 0.0}
{"conformer": "2", "shape": "C1-O2-C3-N4 -154°; N4-C5-C6-C7 -165°", "delta_e_kj_per_mol": 0.5}
{"conformer": "3", "shape": "C1-O2-C3-N4 84°; N4-C5-C6-C7 -150°", "delta_e_kj_per_mol": 10.2}
{"conformer": "4", "shape": "C1-O2-C3-N4 85°; N4-C5-C6-C7 -32°", "delta_e_kj_per_mol": 13.0}